**Conformers (computed, gas phase, atoms numbered as in the SMILES, hydrogens last, ±0.004 eV)**

CN(C)CC(=O)/C=C(/O)C(=O)O:

conformer: shape | ΔE (eV)
- 1: C1-N2-C4-C5 167°; N2-C4-C5-O6 148°; C4-C5-C7-C8 -179°; C7-C8-O9-H22 179°; C7-C8-C10-O11 -179°; hydrogen bond O9-H···O11 1.85 Å; hydrogen bond O12-H···O6 1.52 Å | 0.000
- 2: C1-N2-C4-C5 -72°; N2-C4-C5-O6 -1°; C4-C5-C7-C8 179°; C7-C8-O9-H22 -180°; C7-C8-C10-O11 180°; hydrogen bond O9-H···O11 1.85 Å; hydrogen bond O12-H···O6 1.52 Å | 0.074
- 3: C1-N2-C4-C5 -62°; N2-C4-C5-O6 86°; C4-C5-C7-C8 177°; C7-C8-O9-H22 -180°; C7-C8-C10-O11 180°; hydrogen bond O9-H···O11 1.85 Å; hydrogen bond O12-H···O6 1.51 Å | 0.116

Cc1nnc(Br)c([Si@@](C)(CCOc2nonc2O)C[Si](C)(C)C)n1:

- 1: C5-C7-Si8-C9 174°; C7-Si8-C10-C11 -33°; Si8-C10-C11-O12 -42°; C10-C11-O12-C13 163°; C11-O12-C13-N14 21°; hydrogen bond O18-H···N24 2.03 Å | 0.000
- 2: C5-C7-Si8-C9 30°; C7-Si8-C10-C11 -82°; Si8-C10-C11-O12 50°; C10-C11-O12-C13 82°; C11-O12-C13-N14 12° | 0.060
- 3: C5-C7-Si8-C9 50°; C7-Si8-C10-C11 -39°; Si8-C10-C11-O12 -29°; C10-C11-O12-C13 151°; C11-O12-C13-N14 25° | 0.070
- 4: C5-C7-Si8-C9 -178°; C7-Si8-C10-C11 -37°; Si8-C10-C11-O12 -169°; C10-C11-O12-C13 -75°; C11-O12-C13-N14 -1° | 0.148
- 5: C5-C7-Si8-C9 63°; C7-Si8-C10-C11 -70°; Si8-C10-C11-O12 -169°; C10-C11-O12-C13 75°; C11-O12-C13-N14 2° | 0.149

Cc1cccc(/C=C/[C@@]23N[C@H](C#N)SC[C@@H]2CCC[C@H]3/C=N/O)c1:

- 1: C5-C6-C7-C8 22°; C7-C8-C9-N10 37°; C19-C20-C21-N22 7°; C21-N22-O23-H46 179°; C8 on C9 equatorial; C20 on C9 axial; C12 on C11 axial; C17 on C16 equatorial; C8 on C9 axial; N10 on C9 equatorial; C15 on C16 axial; C21 on C20 equatorial | 0.000
- 2: C5-C6-C7-C8 -5°; C7-C8-C9-N10 13°; C19-C20-C21-N22 -120°; C21-N22-O23-H46 179° | 0.023
- 3: C5-C6-C7-C8 14°; C7-C8-C9-N10 108°; C19-C20-C21-N22 -5°; C21-N22-O23-H46 178°; C8 on C9 equatorial; C20 on C9 axial; C12 on C11 axial; C17 on C16 equatorial; C8 on C9 axial; N10 on C9 equatorial; C15 on C16 axial; C21 on C20 equatorial | 0.078
- 4: C5-C6-C7-C8 165°; C7-C8-C9-N10 12°; C19-C20-C21-N22 -4°; C21-N22-O23-H46 -179° | 0.086
- 5: C5-C6-C7-C8 -16°; C7-C8-C9-N10 -119°; C19-C20-C21-N22 -125°; C21-N22-O23-H46 179° | 0.100

Cc1cccc(/C=C/[C@@]23N[C@H](C#N)SC[C@@H]2CCC[C@H]3/C=N\O)c1:

- 1: C5-C6-C7-C8 -173°; C7-C8-C9-N10 12°; C19-C20-C21-N22 -135°; C21-N22-O23-H46 -179°; hydrogen bond N10-H···O23 2.19 Å | 0.000
- 2: C5-C6-C7-C8 -17°; C7-C8-C9-N10 19°; C19-C20-C21-N22 -150°; C21-N22-O23-H46 177°; hydrogen bond N10-H···O23 2.10 Å | 0.176
- 3: C5-C6-C7-C8 164°; C7-C8-C9-N10 2°; C19-C20-C21-N22 -81°; C21-N22-O23-H46 -177° | 0.176
- 4: C5-C6-C7-C8 -168°; C7-C8-C9-N10 13°; C19-C20-C21-N22 39°; C21-N22-O23-H46 176° | 0.224
- 5: C5-C6-C7-C8 -15°; C7-C8-C9-N10 -118°; C19-C20-C21-N22 -137°; C21-N22-O23-H46 178° | 0.231

Cc1cccc(/C=C\[C@@]23N[C@@H](C#N)SC[C@@H]2CCC[C@H]3/C=N\O)c1:

- 1: C5-C6-C7-C8 62°; C7-C8-C9-N10 2°; C19-C20-C21-N22 -128°; C21-N22-O23-H46 -179°; C8 on C9 equatorial; C20 on C9 axial; C12 on C11 equatorial; C17 on C16 equatorial; C8 on C9 axial; N10 on C9 equatorial; C15 on C16 axial; C21 on C20 equatorial | 0.000
- 2: C5-C6-C7-C8 -80°; C7-C8-C9-N10 -147°; C19-C20-C21-N22 -151°; C21-N22-O23-H46 178°; hydrogen bond N10-H···O23 2.13 Å | 0.190
- 3: C5-C6-C7-C8 103°; C7-C8-C9-N10 -146°; C19-C20-C21-N22 -150°; C21-N22-O23-H46 177°; hydrogen bond N10-H···O23 2.13 Å | 0.191
- 4: C5-C6-C7-C8 101°; C7-C8-C9-N10 15°; C19-C20-C21-N22 -126°; C21-N22-O23-H46 178° | 0.272
- 5: C5-C6-C7-C8 -100°; C7-C8-C9-N10 13°; C19-C20-C21-N22 -125°; C21-N22-O23-H46 178° | 0.290

O=C(C[N+](=O)[O-])/N=C/CF:

- 1: O1-C2-C3-N4 145°; C2-C3-N4-O5 -52°; O1-C2-N7-C8 -68°; N7-C8-C9-F10 -156° | 0.000
- 2: O1-C2-C3-N4 143°; C2-C3-N4-O5 -49°; O1-C2-N7-C8 -63°; N7-C8-C9-F10 169° | 0.008
- 3: O1-C2-C3-N4 -6°; C2-C3-N4-O5 93°; O1-C2-N7-C8 44°; N7-C8-C9-F10 -151° | 0.028
- 4: O1-C2-C3-N4 9°; C2-C3-N4-O5 83°; O1-C2-N7-C8 -42°; N7-C8-C9-F10 -1° | 0.054